# Reaction thermochemistry (calculated, gas phase, 298.15 K, ±0.02 eV)

reaction: type; reaction enthalpy (eV); ΔG (eV)
CSCC=CBr + [H][H] -> CSCCCBr: hydrogenation of the C=C bond; -1.289; -0.914
CSCC=CBr + Br -> CSCC(Br)CBr: addition of hydrogen bromide to the C=C bond; -0.729; -0.260
CSCC=CBr + Cl -> CSCC=CCl + Br: exchange of bromine for chlorine; 0.056; 0.051
CSCC=CBr + Cl -> CSCCC(Cl)Br: addition of hydrogen chloride to the C=C bond; -0.509; -0.048
CSCC=CBr + C -> CC=CBr + CSC: exchange of groups with methane; 0.165; 0.069
CSCC=CBr + O -> CSCC(O)CBr: addition of water to the C=C bond; -0.548; -0.058
CSCC=CBr + OO -> CS(=O)CC=CBr + O: oxidation of the sulfur atom with hydrogen peroxide; -2.266; -2.196
CSCC=CBr + C=CC=C -> CSCC1CC=CCC1Br: Diels-Alder reaction with 1,3-butadiene; -1.811; -1.161